## Computed reaction enthalpies from bond strengths (isolated molecules, 298.15 K, bond dissociation enthalpies in kJ/mol, machine-learned potential, ±2 kJ/mol)

COOC(=O)CC(F)(F)F + hydrogen, [H][H] -> O=C(CC(F)(F)F)OO + methane, C; broken O-C in COOC(=O)CC(F)(F)F 316.0, H-H in hydrogen, [H][H] 435.4; formed O-H in O=C(CC(F)(F)F)OO 404.6, C-H in methane, C 438.0; ΔH 751.4 - 842.6 = -91.2 kJ/mol